**Computed bond strengths (gas phase, 298.15 K, from a machine-learned potential, ±2 kJ/mol)**

C#Cc1nc(Cl)c[nH]1:

| bond | radicals formed | bond dissociation enthalpy (kJ/mol) |
| --- | --- | --- |
| C-C | [C]#C + Clc1c[nH][c]n1 | 600.0 |
| C-Cl | C#Cc1n[c]c[nH]1 + [Cl] | 417.1 |
| C-H | [C]#Cc1nc(Cl)c[nH]1 + [H] | 535.0 |
| C-H | C#Cc1nc(Cl)[c][nH]1 + [H] | 510.5 |
| N-H | C#CC1=NC(Cl)=C[N]1 + [H] | 378.2 |

C#Cc1nc(F)c[nH]1:

| bond | radicals formed | bond dissociation enthalpy (kJ/mol) |
| --- | --- | --- |
| C-C | [C]#C + Fc1c[nH][c]n1 | 601.3 |
| C-F | C#Cc1n[c]c[nH]1 + [F] | 540.7 |
| C-H | [C]#Cc1nc(F)c[nH]1 + [H] | 531.9 |
| C-H | C#Cc1nc(F)[c][nH]1 + [H] | 512.2 |
| N-H | C#CC1=NC(F)=C[N]1 + [H] | 374.5 |

C#Cc1nc(N(C)C)c[nH]1:

| bond | radicals formed | bond dissociation enthalpy (kJ/mol) |
| --- | --- | --- |
| C-C | [C]#C + CN(C)c1c[nH][c]n1 | 599.8 |
| C-N | C#Cc1n[c]c[nH]1 + C[N]C | 426.1 |
| C-N | C#Cc1nc([N]C)c[nH]1 + [CH3] | 287.9 |
| C-H | [C]#Cc1nc(N(C)C)c[nH]1 + [H] | 503.1 |
| C-H | C#Cc1nc(N([CH2])C)c[nH]1 + [H] | 382.9 |
| C-H | C#Cc1nc(N(C)C)[c][nH]1 + [H] | 451.6 |
| N-H | C#CC1=NC(N(C)C)=C[N]1 + [H] | 329.4 |

C#Cc1nc(NC(C)=O)c[nH]1:

| bond | radicals formed | bond dissociation enthalpy (kJ/mol) |
| --- | --- | --- |
| C-C | [C]#C + CC(=O)Nc1c[nH][c]n1 | 602.3 |
| C-N | C#Cc1n[c]c[nH]1 + CC([NH])=O | 496.0 |
| C-N | C#Cc1nc([NH])c[nH]1 + C[C]=O | 350.4 |
| C-C | C#Cc1nc(N[C]=O)c[nH]1 + [CH3] | 374.9 |
| C-H | [C]#Cc1nc(NC(C)=O)c[nH]1 + [H] | 521.1 |
| N-H | C#Cc1nc([N]C(C)=O)c[nH]1 + [H] | 407.4 |
| C-H | C#Cc1nc(NC([CH2])=O)c[nH]1 + [H] | 408.9 |
| C-H | C#Cc1nc(NC(C)=O)[c][nH]1 + [H] | 512.0 |
| N-H | C#CC1=NC(NC(C)=O)=C[N]1 + [H] | 366.7 |

C#Cc1nc(O)c[nH]1:

| bond | radicals formed | bond dissociation enthalpy (kJ/mol) |
| --- | --- | --- |
| C-C | [C]#C + Oc1c[nH][c]n1 | 602.6 |
| C-O | C#Cc1n[c]c[nH]1 + [OH] | 491.3 |
| C-H | [C]#Cc1nc(O)c[nH]1 + [H] | 517.1 |
| O-H | C#Cc1nc([O])c[nH]1 + [H] | 351.3 |
| C-H | C#Cc1nc(O)[c][nH]1 + [H] | 492.7 |
| N-H | C#CC1=NC(O)=C[N]1 + [H] | 355.6 |

C#Cc1nc(S)c[nH]1:

| bond | radicals formed | bond dissociation enthalpy (kJ/mol) |
| --- | --- | --- |
| C-C | [C]#C + Sc1c[nH][c]n1 | 596.8 |
| C-S | C#Cc1n[c]c[nH]1 + [SH] | 385.1 |
| C-H | [C]#Cc1nc(S)c[nH]1 + [H] | 525.7 |
| S-H | C#Cc1nc([S])c[nH]1 + [H] | 327.9 |
| C-H | C#Cc1nc(S)[c][nH]1 + [H] | 507.2 |
| N-H | C#CC1=NC(S)=C[N]1 + [H] | 361.6 |

C#Cc1nc([N+](=O)[O-])c[nH]1:

| bond | radicals formed | bond dissociation enthalpy (kJ/mol) |
| --- | --- | --- |
| C-C | [C]#C + O=[N+]([O-])c1c[nH][c]n1 | 600.0 |
| C-H | [C]#Cc1nc([N+](=O)[O-])c[nH]1 + [H] | 548.9 |
| C-H | C#Cc1nc([N+](=O)[O-])[c][nH]1 + [H] | 514.2 |
| N-H | C#CC1=NC([N+](=O)[O-])=C[N]1 + [H] | 406.7 |
| C-N | C#Cc1n[c]c[nH]1 + O=[N+][O-] | 314.1 |

C=Cc1c[nH]c(-c2ccccc2)n1:

| bond | radicals formed | bond dissociation enthalpy (kJ/mol) |
| --- | --- | --- |
| C-C | [CH]=C + [c]1c[nH]c(-c2ccccc2)n1 | 514.3 |
| C-C | C=Cc1c[nH][c]n1 + [c]1ccccc1 | 521.1 |
| C-H | [CH]=Cc1c[nH]c(-c2ccccc2)n1 + [H] | 469.7 |
| C-H | C=[C]c1c[nH]c(-c2ccccc2)n1 + [H] | 447.9 |
| C-H | C=Cc1[c][nH]c(-c2ccccc2)n1 + [H] | 503.0 |
| N-H | C=CC1=C[N]C(c2ccccc2)=N1 + [H] | 356.6 |
| C-H | C=Cc1c[nH]c(-c2[c]cccc2)n1 + [H] | 465.7 |
| C-H | C=Cc1c[nH]c(-c2c[c]ccc2)n1 + [H] | 471.6 |
| C-H | C=Cc1c[nH]c(-c2cc[c]cc2)n1 + [H] | 472.9 |